Torsional profiles (calculated, gas phase, the rest relaxed at each angle, atoms numbered as in the SMILES, hydrogens last, machine-learned potential, ±0.1 kcal/mol):

CS(=O)(=O)c1ccno1:

C1-S2-C5-C6 angle (degrees),relative energy (kcal/mol)
-150,0.7
-120,0.0
-90,0.8
-60,2.8
-30,3.9
0,3.9
30,3.9
60,2.8
90,0.8
120,0.0
150,0.7
180,1.9

COC1=NNCC1:

C1-O2-C3-N4 angle (degrees),relative energy (kcal/mol)
-150,6.2
-120,7.0
-90,7.4
-60,5.8
-30,2.0
0,0.0
30,2.0
60,5.8
90,7.4
120,7.0
150,6.2
180,6.4